**Bonds broken and formed (calculated, gas phase, 298.15 K, bond dissociation enthalpies in kJ/mol, ±2 kJ/mol)**

O=C(O)c1nn[nH]n1 + O (water) -> O=C(O)O + c1nn[nH]n1: ΔH -22.8 kJ/mol
  broken: C-C in O=C(O)c1nn[nH]n1 456.0, O-H in O (water) 496.4
  formed: C-O in O=C(O)O 465.2, C-H in c1nn[nH]n1 510.0